## Enthalpies of isomers, computed (gas phase, 298.15 K)

### C5H5F3OS (±0.5 kcal/mol)

isomer	relative enthalpy (kcal/mol)
CC(=O)CC(=S)C(F)(F)F	0.0
C=CCC(=S)OC(F)(F)F	7.0

### C12H15NOS (±0.7 kcal/mol)

isomer	relative enthalpy (kcal/mol)
O=C(Nc1ccccc1)[C@H]1CCCSC1	0.0
CS[C@H](NC(=O)c1ccccc1)C1CC1	24.6
O=C[C@H](N[C@@H]1CCSC1)c1ccccc1	24.7
O=C(CC1CCC1)SCc1ccncc1	31.6
C=C[C@H](OC/C=C\S)c1ccc(N)cc1	50.6
C=C[C@H](CN)S/C=C\Oc1ccccc1	55.4

### C14H16N4S (±0.8 kcal/mol)

isomer	relative enthalpy (kcal/mol)
Sc1ncccc1C[C@H]1CCNc2nccnc2C1	0.0
Cc1scc2ccc(Nc3ncn(C(C)C)n3)cc12	1.1
NN(/C=N/c1cc2ccccc2cn1)[C@H]1CCCS1	16.7
c1cc2c(cn1)[C@H](CN[C@H]1CCc3nc[nH]c3S1)C2	32.1

### C15H24N4O4 (±1 kcal/mol)

isomer	relative enthalpy (kcal/mol)
COC(=O)Nc1nc[nH]c1C[C@H](O)[C@@]1(C(C)=O)CCCCCN1	0.0
CNCN(C)COC(=O)c1cccc(NO)c1O[C@H]1CCNC1	75.9